**Proton affinities, calculated (gas phase, 298.15 K, ±0.5 kcal/mol)**

**CSc1nc(C)cs1**

ion formed: atom; proton affinity (kcal/mol)
CSc1[nH+]c(C)cs1: N; 224.1
C[SH+]c1nc(C)cs1: S; 194.2

**CSc1nc(C2CC2)cs1**

CSc1[nH+]c(C2CC2)cs1: N; 224.4
C[SH+]c1nc(C2CC2)cs1: S; 193.8

**CSc1nc(C=O)cs1**

CSc1[nH+]c(C=O)cs1: N; 217.2
CSc1nc(C=[OH+])cs1: O; 205.5
C[SH+]c1nc(C=O)cs1: S; 186.2

**CSc1nc(Cc2ccccc2)cs1**

CSc1[nH+]c(Cc2ccccc2)cs1: N; 228.0
C[SH+]c1nc(Cc2ccccc2)cs1: S; 195.3

**CSc1nc(Cl)cs1**

CSc1[nH+]c(Cl)cs1: N; 215.3
C[SH+]c1nc(Cl)cs1: S; 188.2

**CSc1nc(N(C)C)cs1**

CSc1[nH+]c(N(C)C)cs1: N; 225.3
CSc1nc([NH+](C)C)cs1: N; 222.5
C[SH+]c1nc(N(C)C)cs1: S; 197.8